Electron affinities of radicals (computed, isolated molecules, 298.15 K, from a machine-learned potential, ±2 kJ/mol):

radical,anion,electron affinity (kJ/mol)
CSC1C[C](C=O)CO1,CSC1C[C-](C=O)CO1,195
CSC1CC(C[NH])CO1,CSC1CC(C[NH-])CO1,109